# Computed conformers of N#CCCC(=S)OCF (gas phase, atoms numbered as in the SMILES, hydrogens last, ±0.4 kJ/mol)

conformer: shape | ΔE (kJ/mol)
1: C2-C3-C4-C5 178°; C3-C4-C5-S6 102°; C4-C5-O7-C8 174°; C5-O7-C8-F9 -81° | 0.00
2: C2-C3-C4-C5 57°; C3-C4-C5-S6 -133°; C4-C5-O7-C8 179°; C5-O7-C8-F9 -82° | 0.78
3: C2-C3-C4-C5 66°; C3-C4-C5-S6 -113°; C4-C5-O7-C8 -176°; C5-O7-C8-F9 81° | 3.61
4: C2-C3-C4-C5 179°; C3-C4-C5-S6 -5°; C4-C5-O7-C8 -5°; C5-O7-C8-F9 -73° | 21.95
5: C2-C3-C4-C5 -66°; C3-C4-C5-S6 -70°; C4-C5-O7-C8 -5°; C5-O7-C8-F9 76° | 24.03